## Geometry, calculated (gas phase, Å, at the energy minimum)

### C[Si](C)(C)/C=N/CC(=O)O, C6H13NO2Si

Rotational constants (GHz): 2.348, 0.457, 0.441

23
C[Si](C)(C)/C=N/CC(=O)O
N 0.490 -0.914 0.965
H 1.462 -0.162 2.475
H 1.049 -0.367 -2.848
H -1.160 -1.543 -0.075
Si -0.333 0.728 -1.108
C 0.972 1.892 -0.480
H 1.047 2.773 -1.119
H -2.295 1.849 -0.086
H 1.141 -2.820 1.474
C 0.066 0.104 -2.820
H -2.060 2.370 -1.753
O 0.613 -2.452 4.181
C 0.414 -2.083 1.824
O 1.458 -0.559 3.364
H -0.571 -2.554 1.841
H 0.067 0.925 -3.539
H -2.791 0.804 -1.418
C -0.382 -0.771 0.042
H 0.741 2.228 0.531
H -0.669 -0.628 -3.156
C -2.027 1.507 -1.086
C 0.820 -1.730 3.247
H 1.947 1.405 -0.456

### NC[C@H](COC(F)(F)F)[C@H]1CO1, C6H10F3NO2

Rotational constants (GHz): 1.314, 0.540, 0.434

22
NC[C@H](COC(F)(F)F)[C@H]1CO1
F 0.525 1.537 -3.417
H 1.661 -1.304 1.411
O 0.084 0.623 -1.516
C 0.386 0.973 1.289
C -0.824 -0.069 -0.630
F -0.797 -0.164 -3.402
H -1.450 1.337 2.446
H -1.111 -1.015 -1.083
C 1.089 -1.276 0.479
H -0.327 2.786 2.328
O 0.619 0.918 2.699
H -1.699 0.560 -0.468
H 1.746 -0.884 -0.298
H 0.227 -3.097 0.835
C -0.412 0.919 -2.718
C -0.463 1.719 2.214
N 0.601 -2.584 0.047
H 1.357 -3.139 -0.327
H -0.796 -0.770 1.357
H 1.144 1.520 0.741
F -1.480 1.725 -2.651
C -0.081 -0.314 0.665

### C[Si](C)(C)c1ccc(C(N)=O)o1, C8H13NO2Si

Rotational constants (GHz): 1.662, 0.434, 0.386

25
C[Si](C)(C)c1ccc(C(N)=O)o1
C -0.136 0.677 -3.586
C -1.366 1.741 -1.590
H -0.404 -0.152 3.897
H 0.284 -2.672 0.463
H 1.161 -0.834 -3.056
H 0.178 -2.810 2.217
C -0.501 0.870 -2.171
N 0.770 -0.307 -3.812
Si 0.195 -0.439 1.521
H 2.426 -0.716 2.547
O 0.089 0.080 -1.231
H 1.066 -0.473 -4.755
O -0.627 1.360 -4.466
H 2.555 -0.566 0.795
H -1.956 2.471 -2.113
C -0.414 0.453 -0.004
C -1.308 1.470 -0.192
H -1.263 -2.425 1.272
H -0.511 1.384 3.040
H 2.281 0.869 1.781
C -0.189 -2.255 1.353
C -0.714 0.315 2.962
H -1.791 0.180 2.863
H -1.861 1.965 0.588
C 2.035 -0.188 1.676

### FC(F)(C[C@@]12CCCC[C@@H]1CCCC2)c1cncnc1, C16H22F2N2

Rotational constants (GHz): 0.543, 0.255, 0.236

42
FC(F)(C[C@@]12CCCC[C@@H]1CCCC2)c1cncnc1
N -3.451 1.384 2.259
H 0.960 0.525 -3.705
H -4.279 3.186 1.715
H -0.455 -2.422 -0.248
H -0.052 -1.219 -2.354
C -0.686 -1.438 0.168
C -3.305 0.974 -0.432
C 2.533 -0.231 -2.429
C 0.332 -0.420 -0.394
H 3.340 0.283 -2.955
H -2.603 -0.476 2.517
F -2.787 -2.314 0.588
H -3.273 0.839 -1.504
H -0.711 1.394 0.190
H 0.572 1.850 2.256
C 0.608 0.852 1.818
C 0.085 -0.233 -1.901
H -0.577 -1.526 1.248
C -3.865 2.260 1.342
H -0.853 0.306 -2.049
H 2.191 0.113 3.092
C -2.814 0.001 0.425
H 1.292 1.519 -2.303
H 2.746 0.912 1.638
H 1.450 -1.841 1.832
C 2.841 -0.320 -0.942
H 0.983 1.612 -0.141
F -2.484 -1.439 -1.383
N -3.833 2.115 0.018
C 1.985 0.231 2.027
H 2.470 -1.240 -2.848
H 3.779 -0.854 -0.777
C -2.178 -1.269 -0.066
C -2.931 0.253 1.786
C 1.738 -1.043 -0.165
H -0.142 0.261 2.350
H 2.988 0.689 -0.550
C 0.268 0.936 0.333
C 2.096 -1.121 1.325
H 1.701 -2.066 -0.560
C 1.208 0.483 -2.643
H 3.114 -1.506 1.420

### C=C[C@H](C)N/C=C/P(C)C, C8H16NP

Rotational constants (GHz): 1.940, 0.514, 0.463

26
C=C[C@H](C)N/C=C/P(C)C
H -0.827 -1.534 3.768
C -0.817 -0.688 1.785
H 0.114 -0.130 1.949
H -1.331 -2.555 0.744
H 0.684 0.079 -0.334
H 1.612 -1.900 1.322
H 1.668 -0.128 -2.849
C 0.755 -2.464 0.975
C -1.284 0.827 -0.112
H -2.512 0.490 1.454
C 0.884 0.475 -3.312
H 1.287 0.952 -4.206
C -0.480 -1.988 1.108
H -2.408 -1.517 2.984
H 1.709 3.260 -0.924
N -1.721 0.103 0.971
P 0.247 1.762 -2.161
H 2.566 1.759 -1.333
C -0.076 0.760 -0.705
H 2.296 3.003 -2.570
H -2.034 1.497 -0.516
H -1.722 -0.015 3.631
H 0.944 -3.423 0.515
C 1.863 2.510 -1.699
C -1.485 -0.953 3.127
H 0.067 -0.179 -3.612